# Isomers (computed, gas phase, 298.15 K)

## C12H14F3NO (±0.3 kcal/mol)

isomer: enthalpy above the lowest of these (kcal/mol)
CN(C)CO/C=C\c1ccc(C(F)(F)F)cc1: 0.0
CN(C)CO/C=C/c1ccc(C(F)(F)F)cc1: 0.7

## C11H10ClNO2 (±0.2 kcal/mol)

NC(=O)[C@@H](C=O)/C=C/c1ccc(Cl)cc1: 0.0
NC(=O)[C@@H](C=O)/C=C\c1ccc(Cl)cc1: 0.1

## C8H13F2NO (±0.5 kcal/mol)

C=CCC/N=C(\CC(F)F)OC: 20.3
FC(F)[C@@H]1CC[C@H]2CNO[C@H]2C1: 27.0
C=C[C@@H](N/C=C\COC)C(F)F: 37.5
N=C(CC1CCC1)OCC(F)F: 17.7
FC(F)[C@@]12CCC[C@@H]1COCN2: 0.0

## C15H26N2O2S (±0.3 kcal/mol)

COC(=O)[C@@]12CCNC[C@H]1C[C@@H](C[C@@H]1CNCSC1)C2: 7.5
COC(=O)[C@@]12CCNC[C@@H]1C[C@H](C[C@H]1CNCSC1)C2: 2.7
COC(=O)[C@@]12CCNC[C@@H]1C[C@H](C[C@@H]1CNCSC1)C2: 0.0
COC(=O)[C@@]12CCNC[C@@H]1C[C@@H](C[C@@H]1CNCSC1)C2: 2.4

## C13H20N2O4 (±0.3 kcal/mol)

CC(C)/C(=N\O)c1cc(CCO)cc([C@@H](O)NO)c1: 0.2
CC(C)/C(=N/O)c1cc(CCO)cc([C@@H](O)NO)c1: 0.0

## C8H13FO2 (±0.2 kcal/mol)

C=C[C@@H](CF)O/C=C\COC: 0.9
C=C[C@@H](CF)O/C=C/COC: 0.0

## C4H5NO3 (±0.18 kcal/mol)

CC(=O)/C=C/ON=O: 0.0
CC(=O)/C=C\ON=O: 1.5

## C8H15NO2S2 (±0.2 kcal/mol)

NS(=O)(=O)[C@@]12CCCC[C@H]1CSC2: 3.7
NS(=O)(=O)[C@@]12CCCC[C@@H]1CSC2: 0.0